Distorted molecules: computed positions (Å) and forces (eV/Å, ±0.009); atoms in the order of the SMILES, hydrogens last

## C=CCc1cccc2ccccc12

Energy above the relaxed shape: 10.312 eV

atom x y z Fx Fy Fz
C1 2.330 1.221 1.517 -11.110 -1.088 1.167
C2 1.093 1.974 2.065 4.167 -6.690 -5.406
C3 -0.309 1.324 1.724 0.108 9.245 5.835
C4 -0.503 0.226 0.989 1.297 -9.201 0.892
C5 -0.507 -1.030 1.761 -4.140 0.631 -2.964
C6 -1.067 -2.227 1.015 3.258 -3.911 5.096
C7 -0.887 -2.521 -0.271 1.858 4.252 -1.309
C8 -0.419 -1.323 -1.037 -2.346 1.059 3.719
C9 -0.546 -1.214 -2.330 2.058 -3.421 -9.929
C10 -0.184 -0.147 -3.306 -3.194 -1.426 17.209
C11 -0.224 1.020 -2.746 2.498 5.578 5.685
C12 -0.266 1.027 -1.265 1.399 6.956 -1.272
C13 -0.349 0.021 -0.413 -0.646 -2.235 0.640
H14 3.205 1.666 1.697 3.629 0.754 0.321
H15 1.836 0.112 1.109 2.739 3.227 0.956
H16 1.217 2.902 2.463 -0.141 2.439 1.188
H17 -0.993 2.155 1.371 0.910 -0.373 -0.167
H18 -0.682 1.370 2.825 -0.029 -1.291 -1.604
H19 -0.846 -1.127 2.817 1.039 0.796 -0.645
H20 -0.954 -3.267 1.804 -1.208 2.958 -2.254
H21 -0.787 -3.375 -0.851 -0.690 -1.923 -0.225
H22 -0.559 -2.184 -3.093 -0.490 1.620 2.688
H23 -0.109 -0.230 -4.144 1.520 -2.701 -16.689
H24 0.245 2.035 -2.946 -1.199 -1.423 -1.306
H25 0.037 2.237 -0.734 -1.285 -3.831 -1.624

## CC[C@@H]1C=C(COC)C1

Energy above the relaxed shape: 0.374 eV

atom x y z Fx Fy Fz
C1 1.879 -0.532 2.608 -0.894 0.997 -0.940
C2 0.813 -1.082 1.662 0.218 -2.359 0.010
C3 -0.316 -0.154 1.391 -1.513 1.280 1.510
C4 -1.368 -0.536 0.374 0.415 0.008 -0.103
C5 -1.130 0.486 -0.438 1.770 1.538 0.266
C6 -1.584 0.965 -1.770 -0.443 -0.229 0.466
O7 -0.559 1.183 -2.710 0.274 -0.923 -0.002
C8 0.063 -0.060 -3.083 0.004 1.795 -1.565
C9 -0.032 1.106 0.503 0.764 -2.617 -2.010
H10 2.688 -1.204 2.747 0.702 -0.573 0.042
H11 1.446 -0.300 3.568 -0.149 0.067 0.361
H12 2.245 0.409 2.172 0.150 -0.222 0.271
H13 1.256 -1.374 0.682 -0.052 0.194 0.540
H14 0.397 -2.067 2.086 0.496 1.316 -0.523
H15 -0.788 0.163 2.361 0.398 -0.306 -0.589
H16 -2.065 -1.326 0.264 -0.427 -0.840 0.170
H17 -2.085 1.910 -1.641 -0.174 0.458 -0.077
H18 -2.322 0.243 -2.113 -0.185 -0.151 -0.484
H19 0.829 0.206 -3.843 -0.537 -0.241 0.514
H20 0.532 -0.517 -2.263 0.644 -0.672 1.260
H21 -0.655 -0.739 -3.524 -0.280 -0.167 -0.101
H22 -0.230 2.063 0.879 -0.240 1.269 0.677
H23 1.005 1.033 0.069 -0.939 0.377 0.308

## Nc1ccc(/N=C/C=C\CCO)cc1

Energy above the relaxed shape: 0.644 eV

atom x y z Fx Fy Fz
N1 -1.336 4.629 -1.572 2.093 3.246 3.222
C2 -1.092 3.395 -1.086 -0.019 -2.367 -0.408
C3 -0.385 3.158 0.099 -0.060 -0.138 0.494
C4 -0.133 1.866 0.541 0.326 -0.313 -0.005
C5 -0.542 0.760 -0.241 1.313 -0.440 2.694
N6 -0.223 -0.550 0.300 1.155 2.899 -0.449
C7 -1.024 -1.471 0.063 -0.973 -2.680 0.436
C8 -0.748 -2.861 0.512 0.188 0.349 -0.321
C9 0.481 -3.424 0.603 -1.061 -1.186 0.366
C10 1.824 -2.863 0.290 -1.841 3.047 -0.685
C11 2.498 -2.310 1.539 0.732 0.835 -0.978
O12 1.766 -1.294 2.170 1.128 -0.623 1.273
C13 -1.181 0.970 -1.408 -1.137 1.592 -1.682
C14 -1.482 2.283 -1.850 0.133 -0.624 -0.012
H15 -2.087 4.740 -2.157 -1.947 0.234 -1.457
H16 -1.282 5.378 -0.811 -0.234 -1.420 -1.869
H17 -0.071 3.995 0.708 0.030 0.048 -0.017
H18 0.407 1.676 1.492 -0.461 0.211 -0.814
H19 -1.987 -1.294 -0.394 -0.325 0.034 -0.340
H20 -1.640 -3.456 0.732 0.427 0.114 -0.030
H21 0.462 -4.475 0.964 0.157 0.715 -0.253
H22 1.648 -1.972 -0.457 0.619 -1.641 1.234
H23 2.427 -3.596 -0.154 0.904 -0.974 -0.655
H24 3.503 -1.931 1.219 -0.587 -0.274 0.375
H25 2.631 -3.104 2.238 0.251 -0.605 0.641
H26 1.153 -0.932 1.560 -1.099 0.644 -1.193
H27 -1.494 0.160 -2.025 -0.079 -0.534 -0.345
H28 -1.989 2.438 -2.824 0.366 -0.151 0.778

## Cc1ccc(/C=C\OCc2ccco2)cc1

Energy above the relaxed shape: 1.903 eV

atom x y z Fx Fy Fz
C1 2.758 -0.720 -4.639 1.317 0.309 -0.338
C2 2.234 -0.764 -3.249 0.121 -1.331 1.471
C3 0.939 -0.318 -2.947 2.018 -0.449 0.056
C4 0.535 -0.336 -1.647 -3.696 0.205 1.926
C5 1.255 -0.923 -0.567 1.166 1.072 -4.250
C6 0.799 -0.970 0.711 -1.236 -1.019 3.742
C7 -0.394 -0.713 1.265 -0.680 1.334 -0.015
O8 -1.431 -0.042 0.632 1.957 -0.879 -0.429
C9 -2.593 0.059 1.378 -3.435 -0.013 -3.635
C10 -2.589 1.020 2.418 0.867 1.595 3.558
C11 -2.612 0.919 3.814 -0.031 -0.074 -0.672
C12 -2.418 2.212 4.392 -0.570 -1.092 -9.341
C13 -2.320 3.003 3.201 1.008 2.098 5.573
O14 -2.323 2.353 2.107 -0.912 -2.220 -2.168
C15 2.529 -1.428 -0.864 -2.167 1.256 -2.641
C16 2.959 -1.389 -2.178 1.621 0.583 -1.397
H17 2.017 -0.987 -5.382 -0.180 -0.079 -0.039
H18 3.635 -1.385 -4.756 -0.518 0.235 0.038
H19 3.128 0.294 -4.893 -0.274 -0.418 0.131
H20 0.347 0.017 -3.751 -0.834 0.569 -0.544
H21 -0.571 0.009 -1.401 2.545 -0.620 -0.533
H22 1.485 -1.456 1.399 -0.125 0.103 0.193
H23 -0.573 -0.819 2.322 0.153 -0.309 0.205
H24 -2.966 -0.907 1.723 0.170 0.007 0.172
H25 -3.380 0.420 0.525 1.529 -0.862 1.991
H26 -2.760 0.010 4.370 -0.017 -0.178 -0.154
H27 -2.349 2.546 5.288 0.252 1.820 5.624
H28 -2.098 4.085 3.218 -0.262 -0.824 -0.571
H29 3.124 -1.840 -0.154 1.566 -1.178 2.090
H30 4.011 -1.757 -2.367 -1.352 0.359 -0.044

## C#C/C=C/Cc1ccc(C(F)(F)F)cc1

Energy above the relaxed shape: 1.881 eV

atom x y z Fx Fy Fz
C1 2.829 3.675 1.998 0.419 1.193 0.466
C2 2.362 2.691 1.447 1.539 1.961 1.619
C3 1.911 1.494 0.916 -6.032 2.700 0.411
C4 2.590 0.514 0.501 1.091 -4.116 -2.515
C5 2.059 -0.701 -0.253 0.623 -1.758 4.992
C6 0.600 -0.789 -0.356 -2.374 -0.897 1.206
C7 -0.061 -0.290 -1.449 0.822 0.362 -1.115
C8 -1.431 -0.311 -1.592 0.366 0.250 -0.854
C9 -2.191 -0.807 -0.577 -2.912 -1.007 0.763
C10 -3.710 -0.929 -0.643 2.865 4.050 -6.829
F11 -4.100 -1.917 -1.364 -0.676 -3.005 -0.199
F12 -4.170 0.149 -1.545 0.658 -0.480 1.642
F13 -4.320 -0.797 0.407 -2.398 -0.012 4.379
C14 -1.664 -1.383 0.547 2.845 -0.103 1.274
C15 -0.260 -1.362 0.659 1.001 0.960 -0.724
H16 3.255 4.611 2.488 -0.974 -2.016 -1.095
H17 0.759 1.463 0.779 1.899 -0.005 0.165
H18 3.618 0.510 0.609 2.041 0.070 0.183
H19 2.434 -1.630 0.398 -0.828 1.683 -1.046
H20 2.590 -0.888 -1.110 0.952 0.114 -2.472
H21 0.539 0.118 -2.260 -0.150 -0.005 0.060
H22 -1.820 0.019 -2.542 -0.481 0.154 0.239
H23 -2.181 -1.816 1.411 -0.306 0.358 -0.751
H24 0.220 -1.651 1.577 0.010 -0.450 0.204

## C[C@@H]1CC[C@@H](C2CCC2)C1

Energy above the relaxed shape: 7.077 eV

atom x y z Fx Fy Fz
C1 3.412 -0.182 -0.033 2.764 -4.799 -5.659
C2 2.007 0.042 -0.095 -2.173 7.515 -0.704
C3 1.736 1.212 1.173 -0.969 -4.679 -1.206
C4 0.151 1.081 1.148 2.761 5.237 2.921
C5 -0.167 -0.253 0.622 -5.514 0.397 1.602
C6 -1.287 0.028 -0.377 1.774 0.688 -1.983
C7 -2.015 -1.082 -1.104 6.152 -9.807 2.956
C8 -3.117 -0.374 -1.072 -14.430 4.665 -6.263
C9 -2.779 0.620 -0.086 3.691 1.685 0.697
C10 0.955 -0.991 0.073 1.743 1.725 0.343
H11 4.148 0.500 -0.416 -0.271 1.030 0.293
H12 3.584 -1.072 -1.039 -0.195 2.035 2.177
H13 3.892 -0.841 0.650 -0.319 -0.099 1.531
H14 1.617 0.820 -0.976 1.606 -2.147 1.417
H15 2.326 2.104 1.068 -0.362 0.566 -0.419
H16 2.157 0.635 2.017 -0.305 0.481 0.108
H17 -0.119 1.267 2.265 -0.235 -0.462 -1.972
H18 -0.194 2.043 0.592 0.045 -1.993 0.560
H19 -0.625 -0.736 1.539 0.318 -0.339 -1.228
H20 -0.735 0.606 -1.180 -0.917 0.036 0.647
H21 -2.152 -2.015 -0.187 0.332 2.268 -1.796
H22 -1.683 -1.849 -1.878 -0.149 1.895 0.335
H23 -3.430 0.223 -2.227 1.516 -1.257 2.854
H24 -4.341 -0.762 -1.042 3.412 0.156 0.338
H25 -2.864 1.719 -0.277 -0.308 -1.163 0.345
H26 -2.969 0.295 0.905 -0.682 0.112 1.049
H27 0.755 -1.597 -0.764 -0.079 -0.892 -0.786
H28 1.366 -1.418 0.905 0.796 -2.855 1.840

## CN(C)CC[C@@H]1CO1

Energy above the relaxed shape: 3.677 eV

atom x y z Fx Fy Fz
C1 -2.011 0.620 0.656 0.441 1.967 -3.681
N2 -1.199 -0.423 0.224 3.272 -2.942 -0.392
C3 -1.938 -1.615 -0.004 5.108 -0.674 -9.256
C4 -0.233 -0.119 -0.886 -3.589 -0.839 -1.693
C5 0.769 0.761 -0.342 3.612 6.648 -4.787
C6 1.821 0.236 0.550 -2.672 0.758 -2.680
C7 3.171 0.529 0.586 3.842 0.720 0.469
O8 2.690 -0.684 -0.017 0.985 -1.071 0.200
H9 -2.656 0.868 -0.254 -0.193 0.274 1.242
H10 -1.419 1.502 0.887 -0.212 0.004 0.294
H11 -2.508 0.239 1.457 -1.906 -0.335 2.245
H12 -2.514 -1.939 0.696 -3.412 -1.818 4.523
H13 -1.082 -2.575 -0.420 -2.607 2.759 1.681
H14 -2.560 -1.486 -1.054 0.784 -0.324 2.257
H15 0.225 -0.972 -1.482 -0.653 0.339 1.664
H16 -0.916 0.336 -1.753 1.435 -0.126 1.469
H17 0.376 1.813 -0.084 0.272 -1.801 0.525
H18 1.445 1.256 -1.325 -1.688 -1.613 2.028
H19 1.237 -0.074 1.276 -1.390 -2.026 4.809
H20 3.642 1.136 -0.172 -0.304 0.538 -0.059
H21 3.828 0.492 1.503 -1.125 -0.439 -0.860